Calculated positions (Å), a molecule relaxed and distorted. Atoms in the order of the SMILES, hydrogens last

## CN(CC1CCC1)C(=O)CCC(=O)O

707.3 kJ/mol higher:
{"atoms": ["C", "N", "C", "C", "C", "C", "C", "C", "O", "C", "C", "C", "O", "O", "H", "H", "H", "H", "H", "H", "H", "H", "H", "H", "H", "H", "H", "H", "H", "H", "H"],
 "positions": [[-0.871, -1.93, 1.209], [-0.152, -0.761, 1.346], [-1.14, 0.39, 1.433], [-1.852, 0.727, 0.279], [-1.14, 1.237, -1.126], [-2.4, 2.148, -1.387], [-2.807, 1.967, 0.243], [1.035, -0.424, 0.887], [1.585, 0.732, 0.86], [1.888, -1.76, 0.568], [3.319, -1.219, -0.163], [3.057, -0.376, -1.305], [1.914, -0.726, -1.935], [4.012, 0.288, -1.801], [-1.157, -2.307, 0.063], [-0.125, -2.707, 1.576], [-1.666, -2.064, 1.732], [-1.853, 0.109, 2.309], [-0.62, 1.34, 1.647], [-2.509, -0.231, -0.13], [-0.963, 0.376, -1.872], [-0.404, 1.891, -0.832], [-2.334, 3.223, -1.801], [-3.163, 1.537, -2.053], [-2.392, 2.728, 0.651], [-3.972, 1.853, 0.407], [1.499, -2.274, -0.035], [2.122, -2.141, 1.597], [3.915, -1.893, -0.17], [3.731, -0.382, 0.499], [3.584, 0.574, -2.603]]}

Relaxed:
{"atoms": ["C", "N", "C", "C", "C", "C", "C", "C", "O", "C", "C", "C", "O", "O", "H", "H", "H", "H", "H", "H", "H", "H", "H", "H", "H", "H", "H", "H", "H", "H", "H"],
 "positions": [[-0.8, -2.02, 1.184], [-0.236, -0.687, 1.273], [-1.169, 0.419, 1.436], [-1.968, 0.682, 0.177], [-1.213, 1.192, -1.072], [-2.422, 2.11, -1.363], [-2.835, 1.96, 0.119], [1.048, -0.412, 0.928], [1.495, 0.728, 0.898], [1.94, -1.598, 0.591], [3.217, -1.114, -0.064], [2.929, -0.493, -1.403], [1.923, -0.657, -2.045], [3.956, 0.256, -1.842], [-1.052, -2.299, 0.158], [-0.118, -2.76, 1.592], [-1.711, -2.043, 1.778], [-1.833, 0.187, 2.274], [-0.584, 1.299, 1.691], [-2.576, -0.189, -0.081], [-0.916, 0.467, -1.827], [-0.336, 1.765, -0.773], [-2.221, 3.113, -1.733], [-3.14, 1.625, -2.021], [-2.394, 2.747, 0.732], [-3.893, 1.874, 0.354], [1.418, -2.279, -0.079], [2.168, -2.145, 1.506], [3.903, -1.945, -0.234], [3.729, -0.379, 0.552], [3.692, 0.598, -2.705]]}